## Calculated geometry and vibrations of C#C/C=C\C(=O)OCF, C6H5FO2 (isolated molecules, Å, at the energy minimum)

Harmonic vibrations (cm^-1): 34, 74, 99, 125, 227, 248, 339, 371, 429, 529, 631, 643, 668, 728, 757, 830, 878, 994, 1002, 1078, 1093, 1186, 1194, 1240, 1321, 1434, 1464, 1520, 1660, 1810, 2160, 3106, 3174, 3181, 3222, 3462
Zero-point energy: 256.7 kJ/mol
Entropy at 298.15 K (vibrations below 60 cm^-1 counted as 60): 395.8 J/(mol K)
Rotational constants (GHz): 4.316, 0.817, 0.724

14
C#C/C=C\C(=O)OCF C6H5FO2
O -0.528 -0.794 0.592
C 0.564 1.054 -0.471
H -1.701 1.860 3.509
C -1.135 1.907 2.611
O 0.634 -1.101 -1.326
C 0.258 2.037 0.392
H 1.152 1.273 -1.348
H 1.000 -2.975 -1.909
H 0.623 3.032 0.172
F -0.958 -2.589 -1.904
C 0.264 -2.450 -1.310
C -0.503 1.912 1.583
C 0.137 -0.346 -0.298
H 0.192 -2.819 -0.292